Bonds broken and formed, computed (gas phase, 298.15 K, bond dissociation enthalpies in kJ/mol, ±2 kJ/mol):

C1=CC(C2CO2)C=CO1 + BrBr -> BrC1CO1 + BrC1C=COC=C1
Broken: C-C in C1=CC(C2CO2)C=CO1 296, Br-Br in BrBr 192
Formed: C-Br in BrC1CO1 311, C-Br in BrC1C=COC=C1 202
ΔH = 488 - 513 = -25 kJ/mol

C1=COC=CC1 + ClCl -> ClC1C=COC=C1 + Cl
Broken: C-H in C1=COC=CC1 311, Cl-Cl in ClCl 242
Formed: C-Cl in ClC1C=COC=C1 256, H-Cl in Cl 431
ΔH = 553 - 687 = -134 kJ/mol

C=C(C)C1C=COC=C1 + Cl -> C=C(C)C1(Cl)C=COC=C1 + [H][H]
Broken: C-H in C=C(C)C1C=COC=C1 284, Cl-H in Cl 431
Formed: C-Cl in C=C(C)C1(Cl)C=COC=C1 227, H-H in [H][H] 435
ΔH = 715 - 662 = 53 kJ/mol

C=CCC1C=COC=C1 + ClCl -> ClC1C=COC=C1 + C=CCCl
Broken: C-C in C=CCC1C=COC=C1 208, Cl-Cl in ClCl 242
Formed: C-Cl in ClC1C=COC=C1 256, C-Cl in C=CCCl 290
ΔH = 450 - 546 = -96 kJ/mol

CC(=O)C1C=COC=C1 + C -> CC1C=COC=C1 + CC=O
Broken: C-C in CC(=O)C1C=COC=C1 238, C-H in C 438
Formed: C-C in CC1C=COC=C1 269, C-H in CC=O 373
ΔH = 676 - 642 = 34 kJ/mol

CC(=O)OC1C=COC=C1 + ClCl -> ClC1C=COC=C1 + CC(=O)OCl
Broken: C-O in CC(=O)OC1C=COC=C1 276, Cl-Cl in ClCl 242
Formed: C-Cl in ClC1C=COC=C1 256, O-Cl in CC(=O)OCl 197
ΔH = 518 - 453 = 65 kJ/mol